Geometry (computed, isolated molecules, Å, at the energy minimum)

30
C8H17N3O2
N 0.432 -2.417 -0.550
C 0.593 -0.182 0.439
H 0.908 -3.115 -1.106
H -2.631 -1.004 -0.530
O -2.872 1.040 0.904
H 2.218 -1.432 -0.196
C 1.211 -1.188 -0.528
H -1.445 -3.131 -1.095
H -1.727 -1.677 0.825
H 1.519 1.577 -0.392
C -0.947 0.919 -1.252
C -1.629 -1.212 -0.159
C -0.871 0.112 0.029
H -1.406 0.360 1.974
H 1.295 -0.719 -1.522
H 0.541 -0.682 1.416
C 1.454 1.075 0.576
H 3.460 0.230 0.406
C 2.854 0.796 1.111
N -1.463 0.906 1.121
C -0.905 -2.185 -1.073
O -0.979 3.026 -0.352
N -1.009 2.183 -1.453
H 3.376 1.729 1.311
H -2.964 1.960 0.634
H 0.960 1.772 1.252
H -0.916 2.463 0.448
H -0.980 0.361 -2.179
H 2.810 0.231 2.044
H -0.887 -1.797 -2.102

Structure: CC[C@@H]1CNCC[C@@]1(/C=N\O)NO

22
C6H10F3O2P
C -2.901 -0.417 -1.837
O 2.579 0.249 0.987
C -2.560 -1.981 0.447
F 3.618 2.146 1.529
O 0.811 1.768 1.067
H -3.011 -1.131 0.962
F 4.380 0.979 -0.100
H -3.707 -1.058 -2.193
H -2.473 0.099 -2.695
H -3.313 0.320 -1.146
H 1.355 2.511 1.338
F 4.531 0.227 1.912
C -0.630 -0.135 -0.273
H -1.896 -2.502 1.134
P -1.612 -1.458 -1.040
C 0.698 -0.102 -0.376
C 3.751 0.883 1.078
C 1.556 0.956 0.237
H 1.236 -0.860 -0.932
H 2.069 1.533 -0.536
H -3.347 -2.670 0.143
H -1.133 0.643 0.295

Structure: CP(C)/C=C/[C@@H](O)OC(F)(F)F